A distorted molecule, calculated positions (Å) and forces (eV/Å, ±0.009). Atoms in the order of the SMILES, hydrogens last

## CO/C(CCCl)=N\CS

Energy above the relaxed shape: 1.526 eV

C1: at (2.173, 0.888, 0.737); force (-0.311, 0.755, -0.088)
O2: at (1.250, -0.142, 0.804); force (-1.974, -2.249, -0.011)
C3: at (0.083, -0.241, -0.054); force (10.225, 10.224, -0.343)
C4: at (0.036, 0.897, -1.003); force (-0.675, 2.189, -2.102)
C5: at (-1.188, 0.809, -1.980); force (-1.161, 2.277, 5.074)
Cl6: at (-1.236, 2.144, -3.070); force (0.117, 0.648, -0.780)
N7: at (-0.715, -1.034, 0.084); force (-8.549, -8.263, 0.354)
C8: at (-0.614, -2.068, 1.012); force (0.085, -1.438, 2.216)
S9: at (-1.142, -1.496, 2.721); force (-0.023, -0.313, -0.891)
H10: at (2.558, 0.935, -0.271); force (0.642, 0.306, -0.132)
H11: at (2.942, 0.677, 1.485); force (-0.072, 0.013, -0.342)
H12: at (1.677, 1.830, 0.989); force (0.325, 0.126, -0.028)
H13: at (0.920, 0.990, -1.669); force (-0.201, -0.464, 0.579)
H14: at (-0.003, 1.940, -0.531); force (-0.041, -1.625, -0.145)
H15: at (-1.226, -0.084, -2.433); force (0.045, -3.012, -2.019)
H16: at (-2.134, 0.861, -1.310); force (1.481, -0.055, -1.230)
H17: at (-1.216, -2.972, 0.765); force (0.449, 0.922, 0.026)
H18: at (0.426, -2.351, 1.220); force (-0.222, -0.112, -0.325)
H19: at (-2.432, -1.483, 2.380); force (-0.138, 0.072, 0.187)